# Enthalpies of isomers, calculated (isolated molecules, 298.15 K)

## C11H15FOS2 (±0.011 eV)

| isomer | enthalpy above the lowest of these (eV) |
| --- | --- |
| C#C[C@@]1(SC)[C@@H](CC)O[C@@]2(F)SCC[C@@H]12 | 0.000 |
| C#C[C@@]1(SC)[C@@H](CC)O[C@]2(F)SCC[C@@H]12 | 0.428 |
| C#C[C@@]1(SC)[C@H](CC)O[C@]2(F)SCC[C@@H]12 | 0.498 |
| C#C[C@@]1(SC)[C@H](CC)O[C@@]2(F)SCC[C@H]12 | 0.530 |

## C5H4N2O5 (±0.02 eV)

| isomer | enthalpy above the lowest of these (eV) |
| --- | --- |
| CC(=O)Oc1coc([N+](=O)[O-])n1 | 0.000 |
| COC(=O)c1nc([N+](=O)[O-])co1 | 0.004 |
| O=C(O)Cc1cc([N+](=O)[O-])no1 | 0.445 |

## C6H10N2O2 (±0.02 eV)

| isomer | enthalpy above the lowest of these (eV) |
| --- | --- |
| COc1ncc(CCO)[nH]1 | 0.000 |
| C/N=C(/CC(N)=O)[C@@H]1CO1 | 0.873 |